Vibrations, computed (gas phase, harmonic)

C[Si](C)(C)C[C@H](C#N)C1CCC1, C10H19NSi

Harmonic vibrations (cm^-1): 26, 51, 78, 94, 112, 143, 152, 159, 168, 181, 191, 195, 208, 226, 242, 294, 364, 394, 547, 572, 610, 674, 679, 684, 699, 709, 721, 750, 780, 795, 809, 854, 870, 882, 893, 918, 940, 964, 989, 1037, 1053, 1125, 1152, 1169, 1203, 1228, 1254, 1264, 1267, 1278, 1289, 1289, 1292, 1299, 1326, 1340, 1390, 1452, 1458, 1461, 1462, 1471, 1474, 1480, 1484, 1491, 1519, 2284, 3016, 3024, 3026, 3028, 3036, 3055, 3058, 3063, 3068, 3070, 3105, 3106, 3109, 3109, 3112, 3119, 3123, 3124, 3137
Zero-point energy: 167.8 kcal/mol
Entropy at 298.15 K (vibrations below 60 cm^-1 counted as 60): 524.3 J/(mol K)
Rotational constants (GHz): 1.490, 0.422, 0.393

C[Si](C)(C)C[C@H](C#N)OC(F)(F)F, C7H12F3NOSi

Harmonic vibrations (cm^-1): 24, 30, 54, 72, 101, 134, 153, 157, 172, 184, 191, 195, 210, 240, 245, 292, 308, 413, 450, 534, 555, 604, 628, 667, 675, 681, 686, 708, 714, 734, 779, 804, 861, 868, 880, 899, 924, 1066, 1100, 1183, 1203, 1215, 1277, 1293, 1296, 1303, 1320, 1366, 1393, 1458, 1460, 1462, 1465, 1472, 1475, 1479, 2296, 3024, 3029, 3031, 3042, 3081, 3100, 3106, 3109, 3110, 3113, 3115, 3126
Zero-point energy: 116.4 kcal/mol
Entropy at 298.15 K (vibrations below 60 cm^-1 counted as 60): 536.3 J/(mol K)
Rotational constants (GHz): 1.257, 0.352, 0.320

C[Si](C)(C)C[C@H](C#N)c1ccc(N)cc1, C12H18N2Si

Harmonic vibrations (cm^-1): 40, 47, 55, 77, 100, 133, 147, 149, 159, 164, 174, 204, 213, 224, 247, 284, 296, 315, 386, 404, 412, 425, 499, 537, 586, 612, 622, 650, 668, 677, 700, 705, 721, 743, 764, 776, 829, 830, 841, 852, 862, 882, 887, 948, 971, 973, 1030, 1037, 1089, 1142, 1154, 1200, 1213, 1236, 1286, 1290, 1296, 1306, 1312, 1329, 1355, 1369, 1453, 1457, 1459, 1461, 1470, 1472, 1475, 1477, 1560, 1635, 1658, 1676, 2282, 3022, 3025, 3026, 3027, 3053, 3073, 3104, 3107, 3109, 3111, 3113, 3117, 3168, 3170, 3184, 3186, 3572, 3675
Zero-point energy: 171.3 kcal/mol
Entropy at 298.15 K (vibrations below 60 cm^-1 counted as 60): 563.3 J/(mol K)
Rotational constants (GHz): 0.675, 0.388, 0.296

Cc1ccc([C@H](C#N)CC=O)cc1, C11H11NO

Harmonic vibrations (cm^-1): 8, 32, 62, 89, 123, 134, 160, 193, 241, 298, 356, 375, 409, 413, 510, 556, 580, 646, 675, 688, 735, 791, 832, 848, 855, 918, 966, 988, 991, 1014, 1038, 1047, 1066, 1093, 1135, 1208, 1213, 1219, 1245, 1277, 1307, 1336, 1365, 1384, 1417, 1419, 1448, 1454, 1497, 1502, 1556, 1626, 1666, 1781, 2292, 2948, 3034, 3041, 3076, 3089, 3108, 3130, 3168, 3176, 3185, 3201
Zero-point energy: 120.4 kcal/mol
Entropy at 298.15 K (vibrations below 60 cm^-1 counted as 60): 471.4 J/(mol K)
Rotational constants (GHz): 1.205, 0.548, 0.421